**Bond lengths and angles, calculated (gas phase, atoms numbered as in the SMILES, hydrogens last)**

N#CCSCF:

bond: length (Å)
N1#C2: 1.156
C2-C3: 1.458
C3-S4: 1.813
S4-C5: 1.782
C5-F6: 1.381

angle: value (degrees)
N1-C2-C3: 177.3
C2-C3-S4: 112.1
C3-S4-C5: 98.7
S4-C5-F6: 112.0

CCS(=O)(=O)c1c(OC(F)(F)F)cncc1B(O)OCCO:

bond: length (Å)
C1-C2: 1.519
C2-S3: 1.771
S3=O4: 1.428
S3=O5: 1.442
S3-C6: 1.781
C6:C7: 1.391
C7-O8: 1.389
O8-C9: 1.360
C9-F10: 1.335
C9-F11: 1.321
C9-F12: 1.316
C7:C13: 1.386
C13:N14: 1.333
N14:C15: 1.332
C15:C16: 1.401
C16-B17: 1.587
B17-O18: 1.353
B17-O19: 1.362
O19-C20: 1.422
C20-C21: 1.512
C21-O22: 1.418
C16:C6: 1.393

angle: value (degrees)
C1-C2-S3: 113.0
C2-S3-O4: 109.2
C2-S3-O5: 107.5
C2-S3-C6: 104.1
O4-S3-O5: 119.4
O4-S3-C6: 109.5
O5-S3-C6: 106.0
S3-C6-C7: 120.4
S3-C6-C16: 120.1
C7-C6-C16: 119.5
C6-C7-O8: 119.0
C6-C7-C13: 119.5
O8-C7-C13: 121.3
C7-O8-C9: 117.3